## Electron affinities of radicals, computed (gas phase, 298.15 K, from a machine-learned potential, ±2 kJ/mol)

radical: anion; electron affinity (kJ/mol)
CSC1C[C](F)C(=O)O1: CSC1C[C-](F)C(=O)O1; 185.0
CSC1C[C](Cl)C(=O)O1: CSC1C[C-](Cl)C(=O)O1; 206.8